**Conformers of C[C@H](Br)[C@@H]1CO1 (calculated, isolated molecules, atoms numbered as in the SMILES, hydrogens last, machine-learned potential, ±0.1 kcal/mol)**

conformer	shape	relative energy (kcal/mol)
1	C1-C2-C4-C5 25°	0.00
2	C1-C2-C4-C5 -93°	0.24
3	C1-C2-C4-C5 140°	1.22